Calculated positions (Å), displacements from the relaxed shape (Å), forces (eV/Å, ±0.009) and work on the way back, half of force times distance (eV), distorted molecules. Atoms in the order of the SMILES, hydrogens last

# CC(=O)OCC(=O)COS(C)(=O)=O

atom x y z dx dy dz Fx Fy Fz work
C1 -0.658 2.380 1.733 0.038 -0.009 0.022 0.042 0.601 0.474 -0.003
C2 -0.274 0.967 1.890 0.045 0.010 -0.021 -3.821 -0.161 2.154 0.109
O3 -1.036 0.164 2.391 -0.038 0.065 -0.028 -0.113 -0.669 -0.057 0.019
O4 0.889 0.671 1.512 -0.021 -0.037 0.093 3.490 1.547 -2.487 0.181
C5 1.368 -0.618 1.517 0.017 0.017 -0.051 -3.207 -2.039 3.433 0.132
C6 0.507 -1.755 0.847 -0.038 -0.040 -0.020 2.681 6.269 0.523 0.182
O7 0.850 -2.825 1.109 0.027 0.043 0.017 0.514 -4.898 0.690 0.093
C8 -0.524 -1.437 -0.108 0.100 0.031 -0.030 -5.863 -0.604 0.529 0.310
O9 -0.837 -0.134 -0.688 -0.091 0.021 -0.041 2.302 -1.089 0.068 0.118
S10 0.336 0.314 -1.738 -0.005 0.033 -0.022 1.513 -3.535 2.863 0.094
C11 -0.330 -0.324 -3.148 0.015 0.008 0.066 -0.776 -0.095 -3.758 0.130
O12 0.275 1.691 -1.668 -0.025 -0.007 0.071 0.231 2.892 -0.563 0.033
O13 1.554 -0.440 -1.419 0.006 -0.010 0.026 -1.955 1.356 -0.612 0.021
H14 -1.661 2.581 2.121 0.038 0.025 0.036 0.388 -0.277 -0.107 -0.002
H15 0.073 3.006 2.234 0.060 -0.023 0.002 0.065 0.180 0.053 0.000
H16 -0.603 2.593 0.695 0.033 -0.028 0.047 -0.039 0.469 -1.015 0.031
H17 1.428 -0.899 2.603 0.042 0.015 -0.017 -0.212 -0.255 -0.858 -0.001
H18 2.334 -0.645 1.208 -0.018 0.014 0.062 2.544 0.168 -1.593 0.071
H19 -0.544 -2.246 -0.838 0.027 -0.021 0.019 -0.074 0.223 -0.264 0.006
H20 -1.510 -1.559 0.580 0.025 0.041 0.080 2.026 -0.045 -1.559 0.038
H21 0.338 -0.069 -4.053 -0.016 0.002 -0.049 -0.908 -0.394 1.524 0.030
H22 -0.503 -1.409 -3.126 -0.059 0.002 0.020 0.488 0.357 0.345 0.011
H23 -1.327 0.128 -3.329 -0.021 -0.019 0.046 0.683 0.002 0.218 0.002

Sum of the work: 1.604 eV. Energy above the relaxed shape: 1.616 eV

# S/N=C/C=C/c1ccccc1

atom x y z dx dy dz Fx Fy Fz work
S1 0.217 -4.776 2.825 0.001 -0.014 -0.008 -0.028 0.586 -0.337 0.003
N2 0.497 -3.100 2.507 0.014 0.018 -0.003 -0.715 -0.383 -1.077 0.007
C3 0.003 -2.668 1.363 -0.023 0.019 -0.027 0.937 -1.269 2.108 0.051
C4 0.212 -1.319 1.044 0.014 -0.020 0.021 -0.950 1.092 -2.287 0.042
C5 -0.257 -0.798 -0.134 0.014 0.017 0.008 -0.012 -1.791 1.091 0.011
C6 -0.177 0.537 -0.594 -0.012 -0.024 0.028 0.052 1.589 -1.244 0.037
C7 0.478 1.550 0.078 -0.014 -0.018 -0.018 1.297 -0.030 2.424 0.031
C8 0.554 2.839 -0.377 -0.002 -0.022 0.021 -0.431 1.278 -1.314 0.027
C9 -0.046 3.175 -1.619 -0.017 -0.002 0.003 0.389 -0.252 -0.143 0.003
C10 -0.663 2.179 -2.400 0.017 -0.008 -0.052 1.230 0.283 3.205 0.074
C11 -0.721 0.912 -1.829 0.026 0.020 0.021 -1.035 -1.404 -1.430 0.043
H12 0.832 -4.773 4.002 -0.008 -0.020 -0.012 0.097 0.040 0.165 0.002
H13 -0.525 -3.300 0.671 -0.024 0.030 -0.009 -0.261 -0.328 -0.280 0.001
H14 0.721 -0.724 1.739 0.002 -0.045 -0.001 0.657 0.703 0.944 0.016
H15 -0.771 -1.489 -0.794 0.016 0.014 0.010 -0.036 -0.007 -0.030 0.000
H16 0.993 1.334 1.047 0.039 -0.006 0.001 -0.559 0.091 -0.887 0.012
H17 1.073 3.630 0.178 0.008 0.003 0.008 -0.238 -0.551 -0.153 0.002
H18 0.039 4.180 -2.029 0.017 -0.006 -0.025 -0.038 -0.139 0.286 0.003
H19 -1.107 2.434 -3.302 0.029 0.012 -0.003 -0.679 0.112 -1.523 0.007
H20 -1.233 0.132 -2.426 0.023 0.009 -0.011 0.325 0.379 0.481 -0.003

Sum of the work: 0.368 eV. Energy above the relaxed shape: 0.367 eV

# O=[N+]([O-])c1ccc(CSCF)cc1

atom x y z dx dy dz Fx Fy Fz work
O1 1.007 -0.061 4.122 -0.028 0.022 0.038 -0.120 0.250 -1.006 0.015
N2 1.025 0.857 3.299 0.000 -0.008 -0.014 0.372 0.983 1.413 0.014
O3 1.489 1.975 3.569 0.004 0.005 0.008 -0.342 -0.839 -0.632 0.005
C4 0.411 0.666 1.959 -0.003 0.003 -0.035 1.955 1.969 2.651 0.046
C5 0.422 1.705 1.088 0.017 -0.014 -0.004 0.500 2.247 -0.094 0.011
C6 -0.185 1.492 -0.133 -0.016 -0.026 0.020 1.840 4.766 -0.335 0.080
C7 -0.702 0.344 -0.464 0.033 0.058 0.025 -2.893 -6.591 -1.639 0.259
C8 -1.350 0.072 -1.862 -0.013 0.004 -0.020 0.882 1.177 1.275 0.016
S9 -0.089 -0.170 -3.144 0.003 -0.002 0.005 0.065 -0.267 -0.177 0.000
C10 0.743 -1.663 -2.531 0.008 -0.056 -0.024 -1.672 1.319 0.820 0.053
F11 -0.120 -2.734 -2.505 -0.026 -0.017 -0.021 0.262 -0.165 -0.138 0.001
C12 -0.688 -0.783 0.440 0.021 -0.031 -0.002 1.363 3.634 1.059 0.043
C13 -0.089 -0.523 1.725 0.043 0.050 0.032 -2.775 -5.028 -2.918 0.232
H14 0.869 2.697 1.369 0.028 0.033 -0.004 -0.539 -1.338 -0.308 0.029
H15 -0.176 2.307 -0.885 0.000 -0.016 -0.010 -0.048 -0.497 0.629 -0.001
H16 -1.929 0.963 -2.137 -0.027 0.023 0.028 0.252 -0.243 -0.233 0.009
H17 -2.028 -0.761 -1.834 -0.026 0.031 0.008 -0.134 -0.407 0.079 0.004
H18 1.064 -1.454 -1.525 -0.017 -0.014 -0.036 0.106 -0.163 0.469 0.008
H19 1.581 -1.812 -3.144 0.007 -0.002 0.025 0.928 -0.526 -1.031 0.009
H20 -1.139 -1.699 0.184 0.005 0.010 -0.001 -0.318 -0.930 -0.177 0.005
H21 -0.102 -1.378 2.398 -0.001 -0.014 -0.028 0.317 0.652 0.292 0.009

Sum of the work: 0.850 eV. Energy above the relaxed shape: 0.825 eV

# CC(=O)ON(C(=O)O)C(C)C

atom x y z dx dy dz Fx Fy Fz work
C1 2.271 0.725 1.970 0.008 -0.010 -0.007 -2.517 3.729 -3.198 0.018
C2 1.776 -0.038 0.581 0.026 0.018 -0.232 -3.172 15.244 10.990 1.179
O3 2.013 -1.033 0.362 -0.200 0.020 0.008 7.209 -20.253 -5.927 0.947
O4 0.658 0.495 0.284 0.039 -0.074 -0.045 -3.931 4.125 -2.306 0.177
N5 0.083 -0.070 -0.901 0.005 0.010 -0.112 -1.087 -0.463 2.862 0.165
C6 0.412 0.607 -2.059 0.049 0.094 -0.069 0.222 -1.663 5.391 0.259
O7 -0.261 0.327 -2.965 -0.002 0.023 0.040 -1.655 0.399 -5.089 0.096
O8 1.539 1.306 -1.927 0.086 0.008 -0.004 -0.033 1.559 -6.136 -0.017
C9 -1.464 -0.660 -0.520 -0.211 -0.027 0.025 4.025 1.936 -3.174 0.490
C10 -2.337 0.580 -0.307 -0.073 0.120 -0.079 -0.515 -18.460 24.690 2.064
C11 -1.287 -1.754 0.468 -0.117 -0.068 -0.077 5.281 1.695 3.035 0.483
H12 1.538 1.001 2.764 0.039 0.209 0.014 -0.634 -0.725 -1.218 0.097
H13 3.017 0.351 2.578 -0.136 0.097 0.213 2.356 -0.950 0.007 0.206
H14 2.383 1.755 1.448 -0.107 0.006 -0.208 0.995 -1.168 1.567 0.220
H15 1.594 1.570 -3.057 -0.008 -0.023 -0.228 0.362 -0.734 4.730 0.532
H16 -1.465 -1.069 -1.543 0.043 0.035 -0.052 -1.320 -0.111 0.318 0.039
H17 -1.890 1.056 0.728 0.097 0.075 0.042 -1.369 -0.839 -2.705 0.155
H18 -3.443 -0.145 0.149 -0.192 -0.169 0.239 2.704 3.013 -1.765 0.725
H19 -2.335 1.062 -0.939 -0.017 -0.118 0.105 -0.991 15.014 -19.588 1.906
H20 -0.356 -2.453 0.280 0.063 -0.019 -0.024 -2.578 1.044 -0.273 0.088
H21 -2.249 -2.126 0.682 -0.112 0.048 0.030 -0.683 -1.019 0.794 -0.026
H22 -0.580 -1.180 1.662 0.338 0.052 0.159 -2.670 -1.373 -3.007 0.726

Sum of the work: 10.528 eV. Energy above the relaxed shape: 10.677 eV